# Computed isomers (gas phase, 298.15 K)

## C15H14N2O (±1.2 kJ/mol)

isomer: enthalpy above the lowest of these (kJ/mol)
- CC(=O)N/C=C/C=C/C=C/c1ccc(C#N)cc1: 0
- CC(=O)N/C=C/C=C\C=C\c1ccc(C#N)cc1: 2
- CC(=O)N/C=C/C=C/C=C\c1ccc(C#N)cc1: 6
- CC(=O)N/C=C/C=C\C=C/c1ccc(C#N)cc1: 12

## C14H22N2S (±3 kJ/mol)

- CC(C)[C@@H]1CS[C@H](CCCc2ccncc2)N1: 0
- c1ccn(CS[C@@H]2CN[C@H]3CCCC[C@@H]3C2)c1: 13
- S[C@@]1(CCc2cccnc2)CCCCCNC1: 47
- CS[C@@H]1CCNCN[C@@H](Cc2ccccc2)C1: 59
- CC(C)c1cncn1CS[C@@]12CCC[C@@H]1CC2: 64
- C(#C[C@@H]1C[C@@H]2CCCN[C@H]2CS1)[C@@H]1CCNC1: 177

## C16H14O4S (±4 kJ/mol)

- CC(=O)c1ccc(C(=O)c2cccc(S(C)(=O)=O)c2)cc1: 0
- C=Cc1coc(O)c1C#Cc1cc(S(C)(=O)=O)ccc1C: 243

## C11H17NO2 (±3 kJ/mol)

- Cc1ccc([C@@H](O)[C@@H](O)CCN)cc1: 0
- CC[C@@](O)(Cc1ccc(N)cc1)OC: 3
- Nc1ccc(C[C@@H](CO)CCO)cc1: 21
- N#C[C@@H]1CC[C@@]2(CCO)OCC[C@H]2C1: 33
- CCOc1ccc(N(C)CO)cc1C: 78
- CCOc1ccnc(C(C)C)c1OC: 87
- CC(C)COCOCc1ccncc1: 91
- C=CC[C@@H](C=C)OC/C=C\NC(C)=O: 172
- C=C[C@@H](O/C=C\NC(C)=O)C1CCC1: 181

## C12H15NO2 (±1 kJ/mol)

- Cc1ccc(/C=C/N(C)CC(=O)O)cc1: 0
- Cc1ccc(/C=C\N(C)CC(=O)O)cc1: 13

## C9H16O (±1.9 kJ/mol)

- O[C@@H]1CCC[C@H](C2CC2)C1: 0
- CC(=O)CCCC1CCC1: 9
- CC(C)(C)[C@@H]1CC[C@H]1C=O: 15
- C=C[C@@H]1C[C@@H](C(C)C)CO1: 22
- CC(C)/C=C/C=C/CCO: 36
- CCO[C@@H]1CC[C@@H]2C[C@@H]2C1: 47
- CO[C@@H]1CCC[C@H]1C1CC1: 69
- C=COC/C=C/C(C)(C)C: 73
- CC(C)(C)[C@@H]1O[C@H]1C1CC1: 105
- OCC[C@@H]1C[C@H]1C1CCC1: 113
- COC[C@@H]1C=C(C(C)C)C1: 122
- COC[C@@H]1C[C@H]1C1CCC1: 153

## C6H9FO (±1.5 kJ/mol)

- CC(=O)CC/C=C\F: 0
- C=C(C)/C=C(\O)CF: 38

## C9H18 (±0.8 kJ/mol)

- C[C@@H]1CC[C@H]1C(C)(C)C: 0
- C[C@@H]1CC[C@@H]1C(C)(C)C: 15